# Effects of one substituent, computed (gas phase, 298.15 K, ±0.6 kcal/mol)

## Bond dissociation enthalpy

substituent,molecule,product,bond dissociation enthalpy (kcal/mol)
H,CC(=O)OC(C)CN(C)C,C[C]=O + CC([O])CN(C)C,98.0
fluoromethyl,CC(CN(C)C)OC(=O)CCF,CC([O])CN(C)C + O=[C]CCF,98.1
4-methylphenyl,Cc1ccc(CC(=O)OC(C)CN(C)C)cc1,Cc1ccc(C[C]=O)cc1 + CC([O])CN(C)C,98.4
4-chlorophenyl,CC(CN(C)C)OC(=O)Cc1ccc(Cl)cc1,CC([O])CN(C)C + O=[C]Cc1ccc(Cl)cc1,100.2
methylsulfonyl,CC(CN(C)C)OC(=O)CS(C)(=O)=O,CC([O])CN(C)C + CS(=O)(=O)C[C]=O,101.3

substituent,molecule,product,bond dissociation enthalpy (kcal/mol)
methylsulfinyl,CCc1cccc(S(C)=O)c1,C[CH]c1cccc(S(C)=O)c1 + [H],87.3
acetamido,CCc1cccc(NC(C)=O)c1,C[CH]c1cccc(NC(C)=O)c1 + [H],87.3
aminomethyl,CCc1cccc(CN)c1,C[CH]c1cccc(CN)c1 + [H],87.4
hydroxy,CCc1cccc(O)c1,C[CH]c1cccc(O)c1 + [H],87.4
methylsulfonyloxy,CCc1cccc(OS(C)(=O)=O)c1,C[CH]c1cccc(OS(C)(=O)=O)c1 + [H],89.4

## Proton affinity

substituent,molecule,product,proton affinity (kcal/mol)
ethynyl,C#CN1CCC(SC)CC1,C#C[NH+]1CCC(SC)CC1,213.5
methylthio,CSC1CCN(SC)CC1,CSC1CC[NH+](SC)CC1,224.0
amino,CSC1CCN(N)CC1,CSC1CC[NH+](N)CC1,225.5
aminomethyl,CSC1CCN(CN)CC1,CSC1CC[NH+](CN)CC1,233.9
benzyl,CSC1CCN(Cc2ccccc2)CC1,CSC1CC[NH+](Cc2ccccc2)CC1,235.2